Computed bond strengths (isolated molecules, 298.15 K, machine-learned potential, ±0.5 kcal/mol)

**FC(S)CBr**

bond: radicals formed, bond dissociation enthalpy (kcal/mol)
- C-F: fluorine atom ([F]) + S[CH]CBr, 103.4
- C-S: F[CH]CBr + sulfanyl radical ([SH]), 71.6
- C-C: F[CH]S + [CH2]Br, 86.7
- C-Br: [CH2]C(F)S + bromine atom ([Br]), 68.9
- C-H: F[C](S)CBr + hydrogen atom ([H]), 93.1
- S-H: FC([S])CBr + hydrogen atom ([H]), 88.4
- C-H: FC(S)[CH]Br + hydrogen atom ([H]), 98.7

**OCc1cccc(C(F)F)c1**

- C-O: hydroxyl radical ([OH]) + [CH2]c1cccc(C(F)F)c1, 81.3
- C-C: [CH2]O + FC(F)c1c[c]ccc1, 99.4
- C-C: OCc1c[c]ccc1 + F[CH]F, 105.7
- C-F: OCc1cccc([CH]F)c1 + fluorine atom ([F]), 107.6
- O-H: [O]Cc1cccc(C(F)F)c1 + hydrogen atom ([H]), 105.0
- C-H: O[CH]c1cccc(C(F)F)c1 + hydrogen atom ([H]), 83.0
- C-H: OCc1[c]ccc(C(F)F)c1 + hydrogen atom ([H]), 113.0
- C-H: OCc1c[c]cc(C(F)F)c1 + hydrogen atom ([H]), 112.9
- C-H: OCc1cc[c]c(C(F)F)c1 + hydrogen atom ([H]), 113.3
- C-H: OCc1cccc([C](F)F)c1 + hydrogen atom ([H]), 93.6
- C-H: OCc1[c]c(C(F)F)ccc1 + hydrogen atom ([H]), 113.4

**C#CC1CCC(S)CC1**

- C-C: [C]#C + SC1CC[CH]CC1, 124.4
- C-S: C#CC1CC[CH]CC1 + sulfanyl radical ([SH]), 75.0
- C-H: [C]#CC1CCC(S)CC1 + hydrogen atom ([H]), 133.2
- C-H: C#C[C]1CCC(S)CC1 + hydrogen atom ([H]), 87.4
- C-H: C#CC1[CH]CC(S)CC1 + hydrogen atom ([H]), 100.0
- C-H: C#CC1C[CH]C(S)CC1 + hydrogen atom ([H]), 99.5
- C-H: C#CC1CC[C](S)CC1 + hydrogen atom ([H]), 93.4
- S-H: C#CC1CCC([S])CC1 + hydrogen atom ([H]), 87.6

**CC(=O)OC(=O)CCC(=O)C(C)(C)C**

- C-C: methyl radical ([CH3]) + CC(C)(C)C(=O)CCC(=O)O[C]=O, 91.4
- C-O: acetyl radical (C[C]=O) + CC(C)(C)C(=O)CCC([O])=O, 91.3
- C-O: CC([O])=O + CC(C)(C)C(=O)CC[C]=O, 91.1
- C-C: CC(=O)O[C]=O + [CH2]CC(=O)C(C)(C)C, 92.7
- C-C: [CH2]C(=O)OC(C)=O + [CH2]C(=O)C(C)(C)C, 82.4
- C-C: [CH2]CC(=O)OC(C)=O + CC(C)(C)[C]=O, 85.1
- C-C: CC(=O)OC(=O)CC[C]=O + tert-butyl radical (C[C](C)C), 82.4
- C-C: C[C](C)C(=O)CCC(=O)OC(C)=O + methyl radical ([CH3]), 77.6
- C-H: [CH2]C(=O)OC(=O)CCC(=O)C(C)(C)C + hydrogen atom ([H]), 97.8
- C-H: CC(=O)OC(=O)[CH]CC(=O)C(C)(C)C + hydrogen atom ([H]), 95.7
- C-H: CC(=O)OC(=O)C[CH]C(=O)C(C)(C)C + hydrogen atom ([H]), 94.9
- C-H: [CH2]C(C)(C)C(=O)CCC(=O)OC(C)=O + hydrogen atom ([H]), 101.5

**CCc1nc2ccc(C#N)cc2[nH]1**

- C-C: methyl radical ([CH3]) + [CH2]c1nc2ccc(C#N)cc2[nH]1, 78.6
- C-C: ethyl radical ([CH2]C) + N#Cc1ccc2n[c][nH]c2c1, 109.5
- C-C: CCc1nc2cc[c]cc2[nH]1 + [C]#N, 134.8
- C-H: [CH2]Cc1nc2ccc(C#N)cc2[nH]1 + hydrogen atom ([H]), 101.3
- C-H: C[CH]c1nc2ccc(C#N)cc2[nH]1 + hydrogen atom ([H]), 86.9
- C-H: CCc1nc2[c]cc(C#N)cc2[nH]1 + hydrogen atom ([H]), 115.1
- C-H: CCc1nc2c[c]c(C#N)cc2[nH]1 + hydrogen atom ([H]), 114.8
- C-H: CCc1nc2ccc(C#N)[c]c2[nH]1 + hydrogen atom ([H]), 115.0
- N-H: CCC1=Nc2ccc(C#N)cc2[N]1 + hydrogen atom ([H]), 101.0

**CC(C)(C)c1nc2ccc(CO)cc2[nH]1**

- C-C: methyl radical ([CH3]) + C[C](C)c1nc2ccc(CO)cc2[nH]1, 75.2
- C-C: tert-butyl radical (C[C](C)C) + OCc1ccc2n[c][nH]c2c1, 106.1
- C-C: CC(C)(C)c1nc2cc[c]cc2[nH]1 + [CH2]O, 99.5
- C-O: [CH2]c1ccc2nc(C(C)(C)C)[nH]c2c1 + hydroxyl radical ([OH]), 81.1
- C-H: [CH2]C(C)(C)c1nc2ccc(CO)cc2[nH]1 + hydrogen atom ([H]), 103.0
- C-H: CC(C)(C)c1nc2[c]cc(CO)cc2[nH]1 + hydrogen atom ([H]), 114.4
- C-H: CC(C)(C)c1nc2c[c]c(CO)cc2[nH]1 + hydrogen atom ([H]), 113.1
- C-H: CC(C)(C)c1nc2ccc([CH]O)cc2[nH]1 + hydrogen atom ([H]), 83.1
- O-H: CC(C)(C)c1nc2ccc(C[O])cc2[nH]1 + hydrogen atom ([H]), 104.5
- C-H: CC(C)(C)c1nc2ccc(CO)[c]c2[nH]1 + hydrogen atom ([H]), 113.9
- N-H: CC(C)(C)C1=Nc2ccc(CO)cc2[N]1 + hydrogen atom ([H]), 97.6

**CC(=O)Oc1ncccc1C(C)=O**

- C-C: methyl radical ([CH3]) + CC(=O)c1cccnc1O[C]=O, 93.1
- C-O: acetyl radical (C[C]=O) + CC(=O)c1cccnc1[O], 80.0
- C-O: CC([O])=O + CC(=O)c1[c]nccc1, 95.7
- C-C: CC(=O)Oc1[c]cccn1 + acetyl radical (C[C]=O), 97.2
- C-C: CC(=O)Oc1ncccc1[C]=O + methyl radical ([CH3]), 84.5
- C-H: [CH2]C(=O)Oc1ncccc1C(C)=O + hydrogen atom ([H]), 98.7
- C-H: CC(=O)Oc1n[c]ccc1C(C)=O + hydrogen atom ([H]), 108.4
- C-H: CC(=O)Oc1nc[c]cc1C(C)=O + hydrogen atom ([H]), 114.4
- C-H: CC(=O)Oc1ncc[c]c1C(C)=O + hydrogen atom ([H]), 111.5
- C-H: [CH2]C(=O)c1cccnc1OC(C)=O + hydrogen atom ([H]), 96.3

**C#CC1CC(SC)CO1**

- C-C: [C]#C + CSC1C[CH]OC1, 117.8
- C-S: C#CC1C[CH]CO1 + C[S], 70.5
- C-S: C#CC1CC([S])CO1 + methyl radical ([CH3]), 74.3
- C-H: [C]#CC1CC(SC)CO1 + hydrogen atom ([H]), 132.7
- C-H: C#C[C]1CC(SC)CO1 + hydrogen atom ([H]), 82.3
- C-H: C#CC1[CH]C(SC)CO1 + hydrogen atom ([H]), 97.8
- C-H: C#CC1C[C](SC)CO1 + hydrogen atom ([H]), 91.5
- C-H: C#CC1CC(S[CH2])CO1 + hydrogen atom ([H]), 93.6
- C-H: C#CC1CC(SC)[CH]O1 + hydrogen atom ([H]), 92.4